## Conformers (calculated, isolated molecules, atoms numbered as in the SMILES, hydrogens last, ±0.004 eV)

### C=C/C=C/[C@H]1C[C@@H]1Br

conformer	shape	relative energy (eV)
1	C1-C2-C3-C4 -180°; C3-C4-C5-C6 16°	0.000
2	C1-C2-C3-C4 -180°; C3-C4-C5-C6 -94°	0.024
3	C1-C2-C3-C4 -36°; C3-C4-C5-C6 18°	0.139
4	C1-C2-C3-C4 34°; C3-C4-C5-C6 -98°	0.162

### C=C/C=C\[C@H]1C[C@H]1Br

conformer	shape	relative energy (eV)
1	C1-C2-C3-C4 179°; C3-C4-C5-C6 71°	0.000
2	C1-C2-C3-C4 -39°; C3-C4-C5-C6 128°	0.065
3	C1-C2-C3-C4 41°; C3-C4-C5-C6 163°	0.069
4	C1-C2-C3-C4 31°; C3-C4-C5-C6 57°	0.121
5	C1-C2-C3-C4 -34°; C3-C4-C5-C6 -140°	0.169

### CN[C@H]1CC[C@H]2SC[C@](C)(/C=N/O)[C@H]2[C@H]1C#N

conformer	shape	relative energy (eV)
1	C1-N2-C3-C4 69°; C8-C9-C11-N12 -136°; C11-N12-O13-H34 -179°; N2 on C3 equatorial; S7 on C6 axial; C9 on C14 equatorial; C16 on C15 axial	0.000
2	C1-N2-C3-C4 69°; C8-C9-C11-N12 5°; C11-N12-O13-H34 179°; N2 on C3 equatorial; S7 on C6 axial; C9 on C14 equatorial; C16 on C15 axial	0.008
3	C1-N2-C3-C4 167°; C8-C9-C11-N12 -136°; C11-N12-O13-H34 -179°; N2 on C3 equatorial; S7 on C6 axial; C9 on C14 equatorial; C16 on C15 axial	0.046
4	C1-N2-C3-C4 167°; C8-C9-C11-N12 4°; C11-N12-O13-H34 179°; N2 on C3 equatorial; S7 on C6 axial; C9 on C14 equatorial; C16 on C15 axial	0.058

### CN[C@H]1CC[C@H]2SC[C@](C)(/C=N/O)[C@H]2[C@@H]1C#N

conformer	shape	relative energy (eV)
1	C1-N2-C3-C4 69°; C8-C9-C11-N12 -140°; C11-N12-O13-H34 -180°; N2 on C3 equatorial; S7 on C6 axial; C9 on C14 equatorial; C16 on C15 equatorial	0.000
2	C1-N2-C3-C4 -47°; C8-C9-C11-N12 11°; C11-N12-O13-H34 179°; N2 on C3 equatorial; S7 on C6 axial; C9 on C14 equatorial; C16 on C15 equatorial	0.112
3	C1-N2-C3-C4 -46°; C8-C9-C11-N12 -138°; C11-N12-O13-H34 -179°; N2 on C3 equatorial; S7 on C6 axial; C9 on C14 equatorial; C16 on C15 equatorial	0.123
4	C1-N2-C3-C4 162°; C8-C9-C11-N12 -141°; C11-N12-O13-H34 180°; N2 on C3 equatorial; S7 on C6 axial; C9 on C14 equatorial; C16 on C15 equatorial	0.135
5	C1-N2-C3-C4 65°; C8-C9-C11-N12 120°; C11-N12-O13-H34 -176°	0.159

### CN[C@H]1CC[C@H]2SC[C@@](C)(/C=N/O)[C@H]2[C@H]1C#N

conformer	shape	relative energy (eV)
1	C1-N2-C3-C4 68°; C8-C9-C11-N12 -130°; C11-N12-O13-H34 -178°; N2 on C3 equatorial; S7 on C6 axial; C9 on C14 equatorial; C16 on C15 axial	0.000
2	C1-N2-C3-C4 67°; C8-C9-C11-N12 152°; C11-N12-O13-H34 177°; N2 on C3 equatorial; S7 on C6 axial; C9 on C14 equatorial; C16 on C15 axial	0.011
3	C1-N2-C3-C4 67°; C8-C9-C11-N12 -4°; C11-N12-O13-H34 -177°; N2 on C3 equatorial; S7 on C6 axial; C9 on C14 equatorial; C16 on C15 axial	0.021
4	C1-N2-C3-C4 171°; C8-C9-C11-N12 154°; C11-N12-O13-H34 179°; N2 on C3 equatorial; S7 on C6 axial; C9 on C14 equatorial; C16 on C15 axial	0.049

### [N-]=[N+]=CC[C@H](O)CC(F)(F)F

conformer	shape	relative energy (eV)
1	N2-C3-C4-C5 -111°; C3-C4-C5-O6 -60°; C4-C5-O6-H16 178°; C4-C5-C7-C8 -168°; C5-C7-C8-F9 -178°	0.000
2	N2-C3-C4-C5 -79°; C3-C4-C5-O6 66°; C4-C5-O6-H16 -178°; C4-C5-C7-C8 -167°; C5-C7-C8-F9 63°	0.004
3	N2-C3-C4-C5 110°; C3-C4-C5-O6 -58°; C4-C5-O6-H16 52°; C4-C5-C7-C8 -71°; C5-C7-C8-F9 -173°	0.008
4	N2-C3-C4-C5 -106°; C3-C4-C5-O6 64°; C4-C5-O6-H16 -54°; C4-C5-C7-C8 -60°; C5-C7-C8-F9 -48°	0.016
5	N2-C3-C4-C5 117°; C3-C4-C5-O6 61°; C4-C5-O6-H16 62°; C4-C5-C7-C8 -66°; C5-C7-C8-F9 -172°	0.041